**Reaction enthalpies from bond strengths, computed (gas phase, 298.15 K, bond dissociation enthalpies in kcal/mol, machine-learned potential, ±0.6 kcal/mol)**

CC(C)(C)CC#CCCc1ccccc1 + F → CC(C)(C)CC#CCF + Cc1ccccc1
Broken: C-C in CC(C)(C)CC#CCCc1ccccc1 67.0, F-H in F 136.3
Formed: C-F in CC(C)(C)CC#CCF 97.9, C-H in Cc1ccccc1 89.5
ΔH = 203.3 - 187.4 = 15.9 kcal/mol